**Conformers, calculated (isolated molecules, atoms numbered as in the SMILES, hydrogens last, from a machine-learned potential, ±0.4 kJ/mol)**

CCOc1nc2nc(NC(C)=O)nnc2nc1C(F)(F)F

conformer: shape | energy above the lowest (kJ/mol)
- 1: C1-C2-O3-C4 -180°; C2-O3-C4-N5 0°; N7-C8-N9-C10 0°; C8-N9-C10-C11 -1°; N16-C17-C18-F19 0° | 0.00
- 2: C1-C2-O3-C4 82°; C2-O3-C4-N5 1°; N7-C8-N9-C10 0°; C8-N9-C10-C11 0°; N16-C17-C18-F19 0° | 1.62
- 3: C1-C2-O3-C4 -180°; C2-O3-C4-N5 0°; N7-C8-N9-C10 180°; C8-N9-C10-C11 0°; N16-C17-C18-F19 120° | 4.41
- 4: C1-C2-O3-C4 82°; C2-O3-C4-N5 1°; N7-C8-N9-C10 -180°; C8-N9-C10-C11 0°; N16-C17-C18-F19 120° | 5.92

C[C@@H](CF)CCN

- 1: C1-C2-C3-F4 67°; C1-C2-C5-C6 -178°; C2-C5-C6-N7 -54°; C5-C6-N7-H18 -64° | 0.00
- 2: C1-C2-C3-F4 -176°; C1-C2-C5-C6 65°; C2-C5-C6-N7 175°; C5-C6-N7-H18 59° | 2.93
- 3: C1-C2-C3-F4 -61°; C1-C2-C5-C6 60°; C2-C5-C6-N7 59°; C5-C6-N7-H18 56° | 3.01
- 4: C1-C2-C3-F4 -60°; C1-C2-C5-C6 64°; C2-C5-C6-N7 175°; C5-C6-N7-H18 -179° | 3.57
- 5: C1-C2-C3-F4 -67°; C1-C2-C5-C6 -62°; C2-C5-C6-N7 -71°; C5-C6-N7-H18 -66° | 5.95

C=C(C)CC(=O)[C@@H](O)NC(C)=O

- 1: C1-C2-C4-C5 -108°; C2-C4-C5-O6 -107°; C4-C5-C7-O8 50°; C5-C7-O8-H21 -179°; C5-C7-N9-C10 -180°; hydrogen bond O8-H···O12 2.10 Å | 0.00
- 2: C1-C2-C4-C5 -110°; C2-C4-C5-O6 -3°; C4-C5-C7-O8 46°; C5-C7-O8-H21 -180°; C5-C7-N9-C10 -179°; hydrogen bond O8-H···O12 2.08 Å | 1.76
- 3: C1-C2-C4-C5 101°; C2-C4-C5-O6 90°; C4-C5-C7-O8 172°; C5-C7-O8-H21 5°; C5-C7-N9-C10 104°; hydrogen bond O8-H···O6 1.97 Å | 3.28
- 4: C1-C2-C4-C5 102°; C2-C4-C5-O6 71°; C4-C5-C7-O8 46°; C5-C7-O8-H21 -179°; C5-C7-N9-C10 -180°; hydrogen bond O8-H···O12 2.08 Å | 5.23
- 5: C1-C2-C4-C5 114°; C2-C4-C5-O6 -17°; C4-C5-C7-O8 -180°; C5-C7-O8-H21 2°; C5-C7-N9-C10 -45°; hydrogen bond O8-H···O6 1.96 Å | 8.42

Cl[C@@H]1CNCCO1

conformer: shape; energy above the lowest (kJ/mol)
- 1: Cl1 on C2 axial; 0.00
- 2: Cl1 on C2 equatorial; 12.57
- 3: differs in other angles; 24.10

CN(CS(C)(=O)=O)C(=O)CCN

conformer: shape | energy above the lowest (kJ/mol)
- 1: C1-N2-C3-S4 79°; N2-C3-S4-C5 71°; C1-N2-C8-O9 -173°; N2-C8-C10-C11 179°; C8-C10-C11-N12 -67° | 0.00
- 2: C1-N2-C3-S4 80°; N2-C3-S4-C5 72°; C1-N2-C8-O9 -175°; N2-C8-C10-C11 -175°; C8-C10-C11-N12 65° | 4.42
- 3: C1-N2-C3-S4 80°; N2-C3-S4-C5 70°; C1-N2-C8-O9 -174°; N2-C8-C10-C11 -177°; C8-C10-C11-N12 -176° | 7.77
- 4: C1-N2-C3-S4 -86°; N2-C3-S4-C5 -68°; C1-N2-C8-O9 179°; N2-C8-C10-C11 83°; C8-C10-C11-N12 179° | 9.14
- 5: C1-N2-C3-S4 79°; N2-C3-S4-C5 69°; C1-N2-C8-O9 -174°; N2-C8-C10-C11 87°; C8-C10-C11-N12 180° | 10.84

CC[C@@H](F)CC(C)C

- 1: C1-C2-C3-F4 61°; C2-C3-C5-C6 -178°; C3-C5-C6-C7 174° | 0.00
- 2: C1-C2-C3-F4 174°; C2-C3-C5-C6 -175°; C3-C5-C6-C7 175° | 2.07
- 3: C1-C2-C3-F4 58°; C2-C3-C5-C6 62°; C3-C5-C6-C7 58° | 2.70
- 4: C1-C2-C3-F4 -64°; C2-C3-C5-C6 59°; C3-C5-C6-C7 59° | 3.74
- 5: C1-C2-C3-F4 58°; C2-C3-C5-C6 167°; C3-C5-C6-C7 65° | 4.08